Computed conformers (gas phase, atoms numbered as in the SMILES, hydrogens last, ±0.4 kJ/mol)

C=C[C@H]1CCC[C@@H]1OC

conformer: shape | relative energy (kJ/mol)
1: C1-C2-C3-C4 117°; C6-C7-O8-C9 173° | 0.0
2: C1-C2-C3-C4 7°; C6-C7-O8-C9 73° | 1.6
3: C1-C2-C3-C4 1°; C6-C7-O8-C9 169° | 2.4
4: C1-C2-C3-C4 0°; C6-C7-O8-C9 80° | 2.5
5: C1-C2-C3-C4 119°; C6-C7-O8-C9 171° | 3.7

C=C[C@H]1CCC[C@H]1S(C)(=O)=O

1: C1-C2-C3-C4 125°; C6-C7-S8-C9 -161° | 0.0
2: C1-C2-C3-C4 113°; C6-C7-S8-C9 172° | 2.2
3: C1-C2-C3-C4 7°; C6-C7-S8-C9 69° | 4.9
4: C1-C2-C3-C4 121°; C6-C7-S8-C9 -70° | 5.5
5: C1-C2-C3-C4 0°; C6-C7-S8-C9 -73° | 5.6

C=C[C@H]1CCC[C@H]1SC

1: C1-C2-C3-C4 122°; C6-C7-S8-C9 -156° | 0.0
2: C1-C2-C3-C4 120°; C6-C7-S8-C9 -71° | 0.2
3: C1-C2-C3-C4 -1°; C6-C7-S8-C9 -162° | 4.3
4: C1-C2-C3-C4 -1°; C6-C7-S8-C9 -69° | 4.3

C=C[C@H]1CCC[C@@H]1SC

1: C1-C2-C3-C4 6°; C6-C7-S8-C9 73° | 0.0
2: C1-C2-C3-C4 120°; C6-C7-S8-C9 63° | 0.3
3: C1-C2-C3-C4 123°; C6-C7-S8-C9 173° | 0.8
4: C1-C2-C3-C4 119°; C6-C7-S8-C9 -71° | 1.4
5: C1-C2-C3-C4 -3°; C6-C7-S8-C9 176° | 2.7

C=C[C@H]1CCC[C@H]1c1ccccc1

1: C1-C2-C3-C4 122°; C6-C7-C8-C9 -153° | 0.0
2: C1-C2-C3-C4 -3°; C6-C7-C8-C9 -169° | 3.4
3: C1-C2-C3-C4 3°; C6-C7-C8-C9 -152° | 4.1
4: C1-C2-C3-C4 131°; C6-C7-C8-C9 41° | 4.8
5: C1-C2-C3-C4 8°; C6-C7-C8-C9 -124° | 5.5

C=C[C@H]1CCC[C@@H]1c1ccccc1

1: C1-C2-C3-C4 127°; C6-C7-C8-C9 -54° | 0.0
2: C1-C2-C3-C4 7°; C6-C7-C8-C9 122° | 1.1
3: C1-C2-C3-C4 4°; C6-C7-C8-C9 -56° | 1.2
4: C1-C2-C3-C4 -120°; C6-C7-C8-C9 -84° | 4.2
5: C1-C2-C3-C4 -119°; C6-C7-C8-C9 -93° | 4.6